Vibrations (computed, gas phase, harmonic)

CC(C)(C)[C@H]1OCN[C@H]1C(F)(F)F, C8H14F3NO:

Harmonic vibrations (cm^-1): 72, 91, 120, 132, 145, 187, 214, 236, 247, 263, 289, 304, 316, 362, 387, 418, 476, 539, 546, 576, 623, 744, 770, 789, 818, 882, 915, 951, 959, 969, 985, 1001, 1039, 1060, 1081, 1104, 1127, 1154, 1181, 1199, 1234, 1238, 1265, 1296, 1307, 1318, 1356, 1387, 1401, 1405, 1416, 1422, 1436, 1488, 1495, 1497, 1498, 1515, 1520, 1533, 1552, 2931, 3029, 3032, 3050, 3051, 3098, 3103, 3104, 3110, 3121, 3129, 3135, 3166, 3567
Zero-point energy: 589 kJ/mol
Entropy at 298.15 K (vibrations below 60 cm^-1 counted as 60): 465.3 J/(mol K)
Rotational constants (GHz): 1.148, 0.717, 0.562

CC(C)(C)[C@H]1OCN[C@@H]1C(F)(F)F, C8H14F3NO:

Harmonic vibrations (cm^-1): 55, 72, 88, 155, 184, 214, 240, 257, 284, 291, 293, 309, 325, 365, 382, 416, 468, 530, 540, 580, 659, 715, 729, 794, 856, 913, 925, 952, 955, 964, 975, 1019, 1027, 1055, 1075, 1093, 1126, 1170, 1189, 1226, 1234, 1262, 1275, 1290, 1298, 1308, 1346, 1374, 1400, 1403, 1407, 1426, 1434, 1488, 1492, 1496, 1513, 1515, 1521, 1528, 1543, 3030, 3032, 3035, 3046, 3048, 3088, 3102, 3104, 3111, 3115, 3120, 3128, 3141, 3512
Zero-point energy: 590 kJ/mol
Entropy at 298.15 K (vibrations below 60 cm^-1 counted as 60): 464.4 J/(mol K)
Rotational constants (GHz): 1.173, 0.643, 0.516

C#C[C@H]1CC[C@](C#N)(/N=N/[C@@H]2CCC[C@@H](Cl)C2)C1, C14H18ClN3:

Harmonic vibrations (cm^-1): 13, 20, 49, 60, 72, 97, 109, 135, 144, 182, 206, 211, 257, 273, 325, 351, 381, 406, 440, 467, 478, 491, 503, 508, 511, 532, 596, 605, 652, 654, 687, 730, 753, 809, 841, 873, 878, 889, 893, 928, 937, 979, 996, 1011, 1029, 1042, 1058, 1072, 1074, 1103, 1111, 1130, 1134, 1164, 1172, 1219, 1225, 1234, 1252, 1276, 1295, 1298, 1301, 1312, 1328, 1340, 1345, 1350, 1360, 1385, 1391, 1394, 1397, 1407, 1478, 1485, 1486, 1489, 1497, 1506, 1512, 1616, 2176, 2288, 3025, 3033, 3036, 3050, 3052, 3055, 3065, 3072, 3074, 3087, 3098, 3099, 3102, 3110, 3124, 3131, 3138, 3463
Zero-point energy: 786 kJ/mol
Entropy at 298.15 K (vibrations below 60 cm^-1 counted as 60): 568.9 J/(mol K)
Rotational constants (GHz): 0.686, 0.165, 0.155

C=CN1CCN(C2CC2)CC1, C9H16N2:

Harmonic vibrations (cm^-1): 61, 96, 134, 162, 201, 251, 267, 303, 322, 406, 458, 463, 499, 541, 610, 712, 766, 787, 813, 824, 839, 872, 900, 945, 997, 999, 1012, 1022, 1049, 1075, 1078, 1084, 1093, 1139, 1143, 1187, 1201, 1206, 1224, 1229, 1247, 1279, 1306, 1319, 1336, 1368, 1379, 1397, 1410, 1422, 1438, 1460, 1466, 1490, 1494, 1499, 1508, 1514, 1682, 2937, 2940, 2968, 2971, 3059, 3084, 3086, 3088, 3092, 3149, 3154, 3161, 3177, 3239, 3251, 3266
Zero-point energy: 638 kJ/mol
Entropy at 298.15 K (vibrations below 60 cm^-1 counted as 60): 418.0 J/(mol K)
Rotational constants (GHz): 3.317, 0.566, 0.510

CC[C@H]1C[C@@H]1Cc1ccccc1, C12H16:

Harmonic vibrations (cm^-1): 23, 42, 65, 108, 149, 205, 245, 306, 327, 354, 409, 412, 448, 513, 593, 629, 711, 754, 765, 803, 815, 835, 857, 886, 918, 928, 970, 985, 989, 1003, 1019, 1037, 1050, 1051, 1080, 1097, 1111, 1130, 1136, 1173, 1198, 1212, 1222, 1233, 1249, 1298, 1324, 1334, 1345, 1360, 1381, 1416, 1450, 1487, 1490, 1492, 1504, 1509, 1514, 1533, 1632, 1654, 3024, 3032, 3033, 3061, 3078, 3106, 3113, 3131, 3136, 3140, 3166, 3169, 3184, 3193, 3206, 3224
Zero-point energy: 651 kJ/mol
Entropy at 298.15 K (vibrations below 60 cm^-1 counted as 60): 445.6 J/(mol K)
Rotational constants (GHz): 1.539, 0.604, 0.522